**Reaction enthalpies from bond strengths, calculated (isolated molecules, 298.15 K, bond dissociation enthalpies in kJ/mol, from a machine-learned potential, ±2 kJ/mol)**

CSCNC(C)=O + O -> CC(=O)NO + CSC
Broken: N-C in CSCNC(C)=O 371.7, O-H in O 496.4
Formed: N-O in CC(=O)NO 294.1, C-H in CSC 391.1
ΔH = 868.1 - 685.2 = 182.9 kJ/mol

N#CCC(=O)NCCN + BrBr -> N#CCC(=O)NCBr + NCBr
Broken: C-C in N#CCC(=O)NCCN 327.7, Br-Br in BrBr 192.5
Formed: C-Br in N#CCC(=O)NCBr 266.1, C-Br in NCBr 285.1
ΔH = 520.2 - 551.2 = -31.0 kJ/mol

N#CCC(=O)NCS + S -> N#CCC(=O)S + NCS
Broken: C-N in N#CCC(=O)NCS 419.4, S-H in S 380.5
Formed: C-S in N#CCC(=O)S 313.4, N-H in NCS 421.2
ΔH = 799.9 - 734.6 = 65.3 kJ/mol